# Bonds broken and formed (calculated, gas phase, 298.15 K, bond dissociation enthalpies in kJ/mol, ±2 kJ/mol)

O=C(NCCc1ccccc1)OCCO + hydrogen, [H][H] -> O=CNCCc1ccccc1 + ethylene glycol, OCCO: ΔH 15 kJ/mol
  broken: C-O in O=C(NCCc1ccccc1)OCCO 417, H-H in hydrogen, [H][H] 435
  formed: C-H in O=CNCCc1ccccc1 395, O-H in ethylene glycol, OCCO 442

CC(C)(C)CC(=O)NCS(C)(=O)=O + ammonia, N -> CS(=O)(=O)CNC(=O)CN + isobutane, CC(C)C: ΔH 41 kJ/mol
  broken: C-C in CC(C)(C)CC(=O)NCS(C)(=O)=O 350, N-H in ammonia, N 449
  formed: C-N in CS(=O)(=O)CNC(=O)CN 353, C-H in isobutane, CC(C)C 405

ONCOc1nnn[nH]1 + methane, C -> COCNO + c1nnn[nH]1: ΔH 59 kJ/mol
  broken: O-C in ONCOc1nnn[nH]1 479, C-H in methane, C 438
  formed: O-C in COCNO 351, C-H in c1nnn[nH]1 507

O=C(CC(F)(F)F)NCS + hydrogen chloride, Cl -> FC(F)(F)CCl + O=CNCS: ΔH 61 kJ/mol
  broken: C-C in O=C(CC(F)(F)F)NCS 373, Cl-H in hydrogen chloride, Cl 431
  formed: C-Cl in FC(F)(F)CCl 346, C-H in O=CNCS 397

CCC(O)C[N+](=O)[O-] + methane, C -> CC(O)C[N+](=O)[O-] + ethane, CC: ΔH 12 kJ/mol
  broken: C-C in CCC(O)C[N+](=O)[O-] 359, C-H in methane, C 438
  formed: C-C in CC(O)C[N+](=O)[O-] 362, C-H in ethane, CC 423

C=CC(NC=CC=O)Oc1ccccc1 + hydrogen, [H][H] -> C=CCNC=CC=O + phenol, Oc1ccccc1: ΔH -59 kJ/mol
  broken: C-O in C=CC(NC=CC=O)Oc1ccccc1 218, H-H in hydrogen, [H][H] 435
  formed: C-H in C=CCNC=CC=O 345, O-H in phenol, Oc1ccccc1 367

COC(=O)c1cc(S)n[nH]1 + chloromethane, CCl -> methanethiol, CS + COC(=O)c1cc(Cl)n[nH]1: ΔH 9 kJ/mol
  broken: S-C in COC(=O)c1cc(S)n[nH]1 387, C-Cl in chloromethane, CCl 350
  formed: S-C in methanethiol, CS 311, C-Cl in COC(=O)c1cc(Cl)n[nH]1 417